# Conformers, computed (isolated molecules, atoms numbered as in the SMILES, hydrogens last, ±0.1 kcal/mol)

## CN[C@@H]1C[C@H](C)[C@@H](O)[C@@]1(C)C(C)C

conformer: shape | relative energy (kcal/mol)
- 1: C1-N2-C3-C4 -68°; C5-C7-O8-H26 -161°; C7-C9-C11-C12 52° | 0.00
- 2: C1-N2-C3-C4 -68°; C5-C7-O8-H26 -176°; C7-C9-C11-C12 -49° | 0.74
- 3: C1-N2-C3-C4 -66°; C5-C7-O8-H26 -160°; C7-C9-C11-C12 50° | 1.60
- 4: C1-N2-C3-C4 -145°; C5-C7-O8-H26 -76°; C7-C9-C11-C12 -83° | 2.15

## CN[C@@H]1C[C@@H](C)[C@@H]([N+](=O)[O-])C[C@H]1OC

- 1: C1-N2-C3-C4 -68°; C5-C7-N8-O9 -170°; C11-C12-O13-C14 -162°; N2 on C3 axial; C6 on C5 equatorial; N8 on C7 axial; O13 on C12 axial | 0.00
- 2: C1-N2-C3-C4 -167°; C5-C7-N8-O9 0°; C11-C12-O13-C14 -77°; N2 on C3 axial; C6 on C5 equatorial; N8 on C7 axial; O13 on C12 axial | 0.79
- 3: C1-N2-C3-C4 -65°; C5-C7-N8-O9 -74°; C11-C12-O13-C14 -157° | 1.70
- 4: C1-N2-C3-C4 -70°; C5-C7-N8-O9 77°; C11-C12-O13-C14 -78° | 1.89
- 5: C1-N2-C3-C4 -174°; C5-C7-N8-O9 -107°; C11-C12-O13-C14 -83° | 1.91

## CN[C@@H]1C[C@@H](C)[C@H]([N+](=O)[O-])C[C@H]1OC

- 1: C1-N2-C3-C4 -160°; C5-C7-N8-O9 126°; C11-C12-O13-C14 -72°; N2 on C3 axial; C6 on C5 equatorial; N8 on C7 equatorial; O13 on C12 axial | 0.00
- 2: C1-N2-C3-C4 -73°; C5-C7-N8-O9 53°; C11-C12-O13-C14 -80°; N2 on C3 equatorial; C6 on C5 axial; N8 on C7 axial; O13 on C12 equatorial | 1.53
- 3: C1-N2-C3-C4 65°; C5-C7-N8-O9 -123°; C11-C12-O13-C14 -79°; N2 on C3 equatorial; C6 on C5 axial; N8 on C7 axial; O13 on C12 equatorial | 2.95
- 4: C1-N2-C3-C4 -69°; C5-C7-N8-O9 115°; C11-C12-O13-C14 -72° | 4.52
- 5: C1-N2-C3-C4 -75°; C5-C7-N8-O9 112°; C11-C12-O13-C14 -79° | 4.69

## CN[C@@H]1C[C@H](C)[C@@H]([N+](=O)[O-])C[C@@H]1OC

- 1: C1-N2-C3-C4 -174°; C5-C7-N8-O9 -120°; C11-C12-O13-C14 76°; N2 on C3 equatorial; C6 on C5 equatorial; N8 on C7 equatorial; O13 on C12 axial | 0.00
- 2: C1-N2-C3-C4 -62°; C5-C7-N8-O9 59°; C11-C12-O13-C14 82°; N2 on C3 equatorial; C6 on C5 equatorial; N8 on C7 equatorial; O13 on C12 axial | 0.12
- 3: C1-N2-C3-C4 -71°; C5-C7-N8-O9 62°; C11-C12-O13-C14 155°; N2 on C3 equatorial; C6 on C5 equatorial; N8 on C7 equatorial; O13 on C12 axial | 2.27
- 4: C1-N2-C3-C4 41°; C5-C7-N8-O9 -122°; C11-C12-O13-C14 80°; N2 on C3 equatorial; C6 on C5 equatorial; N8 on C7 equatorial; O13 on C12 axial | 3.15
- 5: C1-N2-C3-C4 55°; C5-C7-N8-O9 59°; C11-C12-O13-C14 72°; N2 on C3 equatorial; C6 on C5 equatorial; N8 on C7 equatorial; O13 on C12 axial | 3.73

## CN[C@@H]1C[C@@H](C)[C@H]2C[C@@H](Nc3csnn3)[C@@H](NN)[C@@H]21

- 1: C1-N2-C3-C4 -77°; C8-C9-N10-C11 -80°; C9-N10-C11-C12 18°; C9-C16-N17-N18 -75°; C16-N17-N18-H39 156° | 0.00
- 2: C1-N2-C3-C4 -69°; C8-C9-N10-C11 -81°; C9-N10-C11-C12 -164°; C9-C16-N17-N18 -75°; C16-N17-N18-H39 -78° | 0.48
- 3: C1-N2-C3-C4 -74°; C8-C9-N10-C11 -157°; C9-N10-C11-C12 24°; C9-C16-N17-N18 -73°; C16-N17-N18-H39 -149° | 0.80
- 4: C1-N2-C3-C4 -76°; C8-C9-N10-C11 -67°; C9-N10-C11-C12 -22°; C9-C16-N17-N18 -178°; C16-N17-N18-H39 33° | 0.98
- 5: C1-N2-C3-C4 -72°; C8-C9-N10-C11 -72°; C9-N10-C11-C12 -171°; C9-C16-N17-N18 -55°; C16-N17-N18-H39 18° | 2.57

## CN[C@@H]1C[C@H](C)CCOCN1C(C)C

- 1: C1-N2-C3-C4 -67°; C10-N11-C12-C13 60° | 0.00
- 2: C1-N2-C3-C4 -169°; C10-N11-C12-C13 161° | 0.48
- 3: C1-N2-C3-C4 -67°; C10-N11-C12-C13 150° | 0.66
- 4: C1-N2-C3-C4 -140°; C10-N11-C12-C13 55° | 1.15
- 5: C1-N2-C3-C4 -163°; C10-N11-C12-C13 -43° | 1.24